Calculated positions (Å) and forces (eV/Å, ±0.009), distorted molecules. Atoms in the order of the SMILES, hydrogens last

C#CC(=O)CCC(=O)Cc1ccccc1

Energy above the relaxed shape: 2.791 eV

atom	x (Å)	y (Å)	z (Å)	Fx (eV/Å)	Fy (eV/Å)	Fz (eV/Å)
C1	2.129	-0.180	-5.604	-1.785	-0.649	7.366
C2	1.849	-0.305	-4.381	1.011	0.778	-5.609
C3	1.431	-0.394	-3.045	0.982	-3.004	4.215
O4	1.859	-1.388	-2.342	-1.501	3.132	-2.090
C5	0.539	0.701	-2.426	-1.053	-4.423	0.160
C6	0.272	0.508	-0.962	-2.039	-0.907	-0.121
C7	-0.657	-0.789	-0.799	7.106	3.214	6.965
O8	-1.354	-1.114	-1.618	-5.137	-2.610	-5.244
C9	-0.353	-1.548	0.625	-7.027	1.089	-2.317
C10	-0.674	-0.626	1.760	5.374	-1.303	-0.816
C11	-1.896	-0.178	2.024	1.308	2.442	3.115
C12	-2.036	0.736	3.055	-1.490	1.313	1.204
C13	-0.955	1.158	3.828	0.928	1.185	1.376
C14	0.357	0.747	3.566	-6.811	-3.902	-6.007
C15	0.471	-0.196	2.469	-0.267	1.865	2.278
H16	2.398	-0.104	-6.563	0.828	0.205	-2.950
H17	-0.378	0.642	-2.995	-0.368	0.322	-0.154
H18	1.004	1.553	-2.579	2.037	4.341	-1.064
H19	1.133	0.421	-0.363	1.263	-0.477	0.489
H20	-0.243	1.366	-0.505	-0.207	-0.138	-0.436
H21	-1.195	-2.305	0.559	1.259	0.235	0.304
H22	0.550	-1.970	0.544	3.420	-1.379	0.117
H23	-2.657	-0.456	1.469	-3.746	-1.328	-2.489
H24	-3.035	1.195	3.314	1.159	-0.798	-0.453
H25	-1.047	1.871	4.696	-0.477	-0.794	-1.138
H26	1.127	0.971	4.066	5.581	1.989	3.851
H27	1.492	-0.522	2.296	-0.347	-0.396	-0.553

Bond to hydrogen, length, relaxed length, force on H away from its neighbour:
C1–H16 0.999 1.062 3.071
C5–H17 1.081 1.091 0.376
C5–H18 0.983 1.092 4.894
C6–H19 1.052 1.089 1.351
C6–H20 1.100 1.092 -0.192
C9–H21 1.134 1.090 -1.109
C9–H22 1.000 1.092 3.661
C11–H23 0.982 1.082 4.685
C12–H24 1.129 1.081 -1.453
C13–H25 1.127 1.080 -1.340
C14–H26 0.945 1.080 7.056
C15–H27 1.086 1.084 -0.119

C/N=C(/[SiH3])CP(C)C

Energy above the relaxed shape: 4.317 eV

atom	x (Å)	y (Å)	z (Å)	Fx (eV/Å)	Fy (eV/Å)	Fz (eV/Å)
C1	0.294	-0.008	2.567	5.162	8.572	3.862
N2	1.360	0.427	1.599	2.218	-2.428	3.409
C3	1.173	0.666	0.396	-1.467	1.328	-0.601
Si4	2.595	1.014	-0.787	-0.466	5.295	2.076
C5	-0.212	0.837	-0.045	8.130	0.401	-11.573
P6	-0.476	-0.523	-1.388	-0.351	2.628	-0.743
C7	-0.654	-1.946	-0.335	-8.409	0.750	-3.574
C8	-2.261	-0.055	-1.793	1.259	-2.905	-3.635
H9	-0.272	1.032	2.694	0.175	-2.759	0.139
H10	0.877	-0.220	3.648	-1.598	0.637	-2.918
H11	-0.136	-0.824	2.314	-3.539	-5.031	-1.929
H12	3.154	-0.125	-1.170	1.590	-3.129	-1.367
H13	2.079	1.975	-1.843	0.204	-0.797	0.165
H14	3.649	1.954	0.003	-1.090	-1.301	-0.837
H15	-0.373	1.808	-0.574	0.519	-0.631	-0.074
H16	-0.877	0.812	0.527	-9.544	-0.929	9.260
H17	0.170	-2.142	0.062	6.983	-1.765	3.691
H18	-1.463	-1.659	0.400	0.768	-1.093	-0.570
H19	-0.924	-2.794	-1.061	0.021	1.009	1.430
H20	-2.274	0.789	-2.542	-0.301	-0.607	1.451
H21	-2.660	-0.989	-2.413	0.833	1.760	0.878
H22	-2.875	-0.127	-0.954	-1.098	0.994	1.461

Bond to hydrogen, length, relaxed length, force on H away from its neighbour:
C1–H9 1.191 1.092 -2.478
C1–H10 1.246 1.086 -3.387
C1–H11 0.956 1.091 6.394
Si4–H12 1.325 1.474 3.755
Si4–H13 1.518 1.478 -0.689
Si4–H14 1.618 1.473 -1.874
C5–H15 1.117 1.093 -0.588
C5–H16 0.878 1.091 13.295
C7–H17 0.935 1.089 8.088
C7–H18 1.130 1.092 -1.198
C7–H19 1.149 1.089 -1.654
C8–H20 1.128 1.089 -1.414
C8–H21 1.190 1.089 -2.118
C8–H22 1.042 1.091 1.754

O=N[C@H](CF)CC(F)F

Energy above the relaxed shape: 0.444 eV

atom	x (Å)	y (Å)	z (Å)	Fx (eV/Å)	Fy (eV/Å)	Fz (eV/Å)
O1	-0.083	-2.703	0.371	0.399	-0.334	0.008
N2	-0.634	-1.664	0.198	-0.151	0.878	-0.509
C3	0.307	-0.485	-0.322	-1.070	-1.849	2.436
C4	1.723	-0.777	0.077	0.490	2.101	-0.333
F5	1.879	-0.675	1.464	-0.145	-0.259	-0.767
C6	-0.302	0.720	0.341	1.614	3.728	-1.572
C7	-1.635	1.152	-0.227	0.570	-1.005	0.347
F8	-1.535	1.310	-1.567	0.081	0.422	-0.330
F9	-2.048	2.314	0.328	0.103	-0.203	-0.165
H10	0.165	-0.481	-1.373	0.008	0.078	-1.038
H11	2.109	-1.707	-0.288	-0.056	-0.608	0.129
H12	2.298	0.047	-0.399	0.109	-0.520	0.493
H13	0.353	1.659	0.064	-0.778	-1.678	0.612
H14	-0.343	0.736	1.413	-0.015	-0.541	0.471
H15	-2.332	0.364	-0.069	-1.161	-0.210	0.219

Bond to hydrogen, length, relaxed length, force on H away from its neighbour:
C3–H10 1.061 1.094 1.028
C4–H11 1.071 1.086 0.464
C4–H12 1.112 1.089 -0.540
C6–H13 1.178 1.091 -1.914
C6–H14 1.073 1.089 0.463
C7–H15 1.064 1.088 0.949

C=C[C@H](C=O)OC/C=C\CN

Energy above the relaxed shape: 5.137 eV

atom	x (Å)	y (Å)	z (Å)	Fx (eV/Å)	Fy (eV/Å)	Fz (eV/Å)
C1	-1.821	-2.220	0.300	-2.527	1.643	4.124
C2	-1.830	-0.890	0.120	0.024	-1.042	-2.865
C3	-1.156	-0.224	-1.090	2.898	-1.786	2.912
C4	-2.165	-0.013	-2.229	11.542	-12.957	-0.810
O5	-2.782	0.869	-2.275	-9.325	11.510	-0.979
O6	0.094	-1.092	-1.456	-9.999	1.107	-7.353
C7	1.088	-1.061	-0.745	6.737	-0.454	8.938
C8	1.756	0.311	-0.571	2.424	2.098	-4.752
C9	1.979	1.218	0.391	-2.248	-5.032	0.107
C10	1.455	0.961	1.719	0.982	-0.495	4.291
N11	0.694	2.087	2.240	-3.913	-8.355	0.902
H12	-2.371	-2.673	1.216	0.750	0.768	-1.935
H13	-1.067	-2.753	-0.093	2.203	-2.045	-1.598
H14	-2.589	-0.248	0.429	-1.148	0.778	1.376
H15	-0.749	0.704	-0.658	-0.122	0.136	-0.872
H16	-1.878	-0.854	-3.075	-1.377	1.391	1.183
H17	0.730	-1.413	0.371	1.438	0.480	-1.693
H18	1.876	-1.827	-1.086	-1.059	1.129	0.393
H19	2.232	0.757	-1.685	-1.516	-1.529	2.864
H20	2.376	2.120	0.243	1.752	3.204	-0.916
H21	0.855	-0.001	1.842	0.700	1.415	-0.436
H22	2.277	0.869	2.565	-1.015	-0.197	-1.918
H23	-0.088	2.235	1.698	-2.323	-0.005	-1.297
H24	1.070	2.875	2.249	5.124	8.238	0.337

Bond to hydrogen, length, relaxed length, force on H away from its neighbour:
C1–H12 1.161 1.079 -2.183
C1–H13 1.004 1.081 3.367
C2–H14 1.041 1.083 1.725
C3–H15 1.102 1.095 -0.272
C4–H16 1.227 1.104 -2.091
C7–H17 1.224 1.090 -2.103
C7–H18 1.151 1.089 -1.593
C8–H19 1.291 1.085 -3.559
C9–H20 0.997 1.087 3.734
C10–H21 1.140 1.088 -1.609
C10–H22 1.183 1.091 -2.061
N11–H23 0.963 1.011 2.616
N11–H24 0.873 1.012 9.645

N#C[C@H](C=O)CF

Energy above the relaxed shape: 0.107 eV

atom	x (Å)	y (Å)	z (Å)	Fx (eV/Å)	Fy (eV/Å)	Fz (eV/Å)
N1	-1.098	-2.432	-0.553	0.097	0.360	0.110
C2	-0.605	-1.467	-0.140	0.097	-0.185	0.122
C3	0.015	-0.237	0.386	-1.248	0.488	-1.710
C4	-1.132	0.822	0.583	1.076	-1.983	0.367
O5	-1.011	1.936	0.217	0.080	1.725	-0.574
C6	1.087	0.298	-0.589	-0.740	-0.212	0.931
F7	2.109	-0.601	-0.582	0.568	-0.382	-0.245
H8	0.461	-0.463	1.328	0.380	-0.092	0.772
H9	-2.018	0.454	1.092	-0.445	-0.190	0.206
H10	0.725	0.445	-1.603	-0.130	-0.101	0.037
H11	1.435	1.223	-0.175	0.264	0.574	-0.016

Bond to hydrogen, length, relaxed length, force on H away from its neighbour:
C3–H8 1.066 1.094 0.860
C4–H9 1.086 1.101 0.524
C6–H10 1.087 1.088 -0.005
C6–H11 1.072 1.086 0.575

CO[C@](O)(CC(F)(F)F)[C@@H]1CO1

Energy above the relaxed shape: 0.349 eV

atom	x (Å)	y (Å)	z (Å)	Fx (eV/Å)	Fy (eV/Å)	Fz (eV/Å)
C1	1.076	0.147	2.030	0.059	-0.055	-0.011
O2	0.931	0.404	0.640	0.201	-0.145	0.545
C3	-0.383	0.419	0.161	0.580	0.016	1.065
O4	-1.203	1.280	0.907	-0.035	0.023	-0.061
C5	-1.080	-0.939	0.255	-0.015	0.026	-0.152
C6	-0.347	-2.095	-0.373	-0.010	-0.010	-0.010
F7	0.016	-1.841	-1.637	0.011	0.010	0.005
F8	0.757	-2.438	0.295	0.006	0.002	-0.004
F9	-1.136	-3.178	-0.402	-0.001	0.009	0.005
C10	-0.246	0.969	-1.204	-5.171	-1.761	-2.816
C11	0.907	1.346	-1.912	1.843	0.324	-0.411
O12	0.022	2.324	-1.337	0.527	0.980	0.439
H13	0.810	-0.883	2.275	0.015	0.023	-0.002
H14	0.473	0.832	2.620	-0.010	0.015	0.010
H15	2.127	0.298	2.250	0.008	0.000	0.024
H16	-0.938	2.176	0.662	-0.025	-0.016	0.043
H17	-2.051	-0.864	-0.228	0.008	0.006	-0.018
H18	-1.255	-1.183	1.301	0.028	0.048	-0.017
H19	-1.186	0.672	-1.876	1.922	0.439	1.433
H20	1.836	1.215	-1.377	0.188	0.247	-0.121
H21	0.950	1.364	-2.992	-0.129	-0.179	0.056

Bond to hydrogen, length, relaxed length, force on H away from its neighbour:
C1–H13 1.092 1.092 -0.026
C1–H14 1.087 1.087 0.020
C1–H15 1.084 1.084 0.013
O4–H16 0.966 0.966 -0.033
C5–H17 1.087 1.087 0.001
C5–H18 1.088 1.088 -0.032
C10–H19 1.193 1.085 -2.431
C11–H20 1.080 1.080 0.072
C11–H21 1.081 1.081 -0.064